## Calculated conformers (gas phase, atoms numbered as in the SMILES, hydrogens last, from a machine-learned potential, ±0.004 eV)

### CC(C)(C/C(Br)=C/C(N)=O)c1cnns1

| conformer | shape | ΔE (eV) |
| --- | --- | --- |
| 1 | C1-C2-C4-C5 62°; C2-C4-C5-Br6 -95°; C5-C7-C8-N9 150°; C7-C8-N9-H25 -18°; C1-C2-C11-C12 -25° | 0.000 |
| 2 | C1-C2-C4-C5 -180°; C2-C4-C5-Br6 89°; C5-C7-C8-N9 14°; C7-C8-N9-H25 -5°; C1-C2-C11-C12 -139° | 0.001 |
| 3 | C1-C2-C4-C5 -66°; C2-C4-C5-Br6 -92°; C5-C7-C8-N9 -6°; C7-C8-N9-H25 179°; C1-C2-C11-C12 -158° | 0.016 |
| 4 | C1-C2-C4-C5 -69°; C2-C4-C5-Br6 -94°; C5-C7-C8-N9 16°; C7-C8-N9-H25 -6°; C1-C2-C11-C12 -155° | 0.018 |
| 5 | C1-C2-C4-C5 179°; C2-C4-C5-Br6 -91°; C5-C7-C8-N9 39°; C7-C8-N9-H25 -14°; C1-C2-C11-C12 42° | 0.052 |

### CC(C)(C/C(Br)=C\C(N)=O)c1cnns1

| conformer | shape | ΔE (eV) |
| --- | --- | --- |
| 1 | C1-C2-C4-C5 -174°; C2-C4-C5-Br6 -88°; C5-C7-C8-N9 -145°; C7-C8-N9-H25 168°; C1-C2-C11-C12 40° | 0.000 |
| 2 | C1-C2-C4-C5 -68°; C2-C4-C5-Br6 88°; C5-C7-C8-N9 145°; C7-C8-N9-H25 -170°; C1-C2-C11-C12 36° | 0.007 |
| 3 | C1-C2-C4-C5 52°; C2-C4-C5-Br6 81°; C5-C7-C8-N9 -175°; C7-C8-N9-H25 6°; C1-C2-C11-C12 -7° | 0.022 |
| 4 | C1-C2-C4-C5 -57°; C2-C4-C5-Br6 -84°; C5-C7-C8-N9 -180°; C7-C8-N9-H25 -179°; C1-C2-C11-C12 -170° | 0.043 |

### O=C(Nc1ccc2cnccc2c1)Nc1scnc1C(F)(F)F

| conformer | shape | ΔE (eV) |
| --- | --- | --- |
| 1 | O1-C2-N3-C4 -1°; C2-N3-C4-C5 -176°; O1-C2-N14-C15 1°; C2-N14-C15-S16 1°; N18-C19-C20-F21 60° | 0.000 |
| 2 | O1-C2-N3-C4 178°; C2-N3-C4-C5 57°; O1-C2-N14-C15 2°; C2-N14-C15-S16 0°; N18-C19-C20-F21 -176° | 0.023 |
| 3 | O1-C2-N3-C4 1°; C2-N3-C4-C5 4°; O1-C2-N14-C15 0°; C2-N14-C15-S16 0°; N18-C19-C20-F21 62° | 0.028 |